**Bond dissociation enthalpies, computed (isolated molecules, 298.15 K, some bonds left out, ±1.9 kJ/mol)**

CC(CCN)S(C)(=O)=O

| bond | radicals formed | bond dissociation enthalpy (kJ/mol) |
| --- | --- | --- |
| C-H | [CH2]S(=O)(=O)C(C)CCN + [H] | 436 |
| C-H | [CH2]C(CCN)S(C)(=O)=O + [H] | 420 |
| N-H | CC(CC[NH])S(C)(=O)=O + [H] | 418 |
| C-H | CC([CH]CN)S(C)(=O)=O + [H] | 405 |
| C-H | C[C](CCN)S(C)(=O)=O + [H] | 403 |
| C-H | CC(C[CH]N)S(C)(=O)=O + [H] | 384 |
| C-C | C[CH]S(C)(=O)=O + [CH2]CN | 379 |
| C-C | [CH3] + CS(=O)(=O)[CH]CCN | 374 |
| C-N | [CH2]CC(C)S(C)(=O)=O + [NH2] | 362 |
| C-C | [CH2]C(C)S(C)(=O)=O + [CH2]N | 343 |
| C-S | C[CH]CCN + C[S](=O)=O | 301 |
| C-S | CC(CCN)[S](=O)=O + [CH3] | 294 |

CC(CCN)[N+](=O)[O-]

| bond | radicals formed | bond dissociation enthalpy (kJ/mol) |
| --- | --- | --- |
| C-H | [CH2]C(CCN)[N+](=O)[O-] + [H] | 431 |
| N-H | CC(CC[NH])[N+](=O)[O-] + [H] | 419 |
| C-H | CC([CH]CN)[N+](=O)[O-] + [H] | 418 |
| C-H | C[C](CCN)[N+](=O)[O-] + [H] | 393 |
| C-H | CC(C[CH]N)[N+](=O)[O-] + [H] | 387 |
| C-C | [CH3] + NCC[CH][N+](=O)[O-] | 371 |
| C-C | C[CH][N+](=O)[O-] + [CH2]CN | 370 |
| C-N | [CH2]CC(C)[N+](=O)[O-] + [NH2] | 364 |
| C-C | [CH2]C(C)[N+](=O)[O-] + [CH2]N | 356 |
| C-N | C[CH]CCN + O=[N+][O-] | 268 |

CC(CCO)C(=O)OO

| bond | radicals formed | bond dissociation enthalpy (kJ/mol) |
| --- | --- | --- |
| O-H | CC(CC[O])C(=O)OO + [H] | 442 |
| C-H | [CH2]C(CCO)C(=O)OO + [H] | 429 |
| C-H | CC([CH]CO)C(=O)OO + [H] | 422 |
| O-H | CC(CCO)C(=O)O[O] + [H] | 407 |
| C-H | CC(C[CH]O)C(=O)OO + [H] | 397 |
| C-O | [CH2]CC(C)C(=O)OO + [OH] | 397 |
| C-H | C[C](CCO)C(=O)OO + [H] | 379 |
| C-C | [CH2]C(C)C(=O)OO + [CH2]O | 369 |
| C-C | [CH3] + O=C([CH]CCO)OO | 352 |
| C-C | C[CH]C(=O)OO + [CH2]CO | 348 |
| C-O | CC([C]=O)CCO + [O]O | 348 |
| O-O | CC(CCO)C([O])=O + [OH] | 194 |

CC(CCO)C(C)(C)C

| bond | radicals formed | bond dissociation enthalpy (kJ/mol) |
| --- | --- | --- |
| O-H | CC(CC[O])C(C)(C)C + [H] | 436 |
| C-H | [CH2]C(C)(C)C(C)CCO + [H] | 423 |
| C-H | [CH2]C(CCO)C(C)(C)C + [H] | 418 |
| C-H | CC([CH]CO)C(C)(C)C + [H] | 410 |
| C-H | C[C](CCO)C(C)(C)C + [H] | 403 |
| C-H | CC(C[CH]O)C(C)(C)C + [H] | 394 |
| C-O | [CH2]CC(C)C(C)(C)C + [OH] | 390 |
| C-C | C[CH]C(C)(C)C + [CH2]CO | 357 |
| C-C | [CH3] + CC(C)(C)[CH]CCO | 357 |
| C-C | [CH2]C(C)C(C)(C)C + [CH2]O | 355 |
| C-C | C[C](C)C(C)CCO + [CH3] | 353 |
| C-C | C[CH]CCO + C[C](C)C | 340 |

CC(CCO)C(N)=O

| bond | radicals formed | bond dissociation enthalpy (kJ/mol) |
| --- | --- | --- |
| N-H | CC(CCO)C([NH])=O + [H] | 471 |
| O-H | CC(CC[O])C(N)=O + [H] | 442 |
| C-H | [CH2]C(CCO)C(N)=O + [H] | 423 |
| C-N | CC([C]=O)CCO + [NH2] | 418 |
| C-H | CC([CH]CO)C(N)=O + [H] | 418 |
| C-O | [CH2]CC(C)C(N)=O + [OH] | 402 |
| C-H | CC(C[CH]O)C(N)=O + [H] | 387 |
| C-H | C[C](CCO)C(N)=O + [H] | 381 |
| C-C | [CH2]C(C)C(N)=O + [CH2]O | 373 |
| C-C | C[CH]CCO + N[C]=O | 366 |
| C-C | C[CH]C(N)=O + [CH2]CO | 354 |
| C-C | [CH3] + NC(=O)[CH]CCO | 347 |

CC(CCO)C1CC1

| bond | radicals formed | bond dissociation enthalpy (kJ/mol) |
| --- | --- | --- |
| C-H | CC(CCO)C1[CH]C1 + [H] | 451 |
| C-H | CC(CCO)[C]1CC1 + [H] | 445 |
| O-H | CC(CC[O])C1CC1 + [H] | 437 |
| C-H | [CH2]C(CCO)C1CC1 + [H] | 425 |
| C-H | CC([CH]CO)C1CC1 + [H] | 415 |
| C-C | C[CH]CCO + [CH]1CC1 | 407 |
| C-H | C[C](CCO)C1CC1 + [H] | 400 |
| C-H | CC(C[CH]O)C1CC1 + [H] | 397 |
| C-O | [CH2]CC(C)C1CC1 + [OH] | 394 |
| C-C | [CH3] + OCC[CH]C1CC1 | 364 |
| C-C | C[CH]C1CC1 + [CH2]CO | 362 |
| C-C | [CH2]C(C)C1CC1 + [CH2]O | 362 |

CC(CCO)N(C)C

| bond | radicals formed | bond dissociation enthalpy (kJ/mol) |
| --- | --- | --- |
| O-H | CC(CC[O])N(C)C + [H] | 449 |
| C-H | [CH2]C(CCO)N(C)C + [H] | 427 |
| C-H | CC([CH]CO)N(C)C + [H] | 420 |
| C-O | [CH2]CC(C)N(C)C + [OH] | 408 |
| C-H | [CH2]N(C)C(C)CCO + [H] | 391 |
| C-H | CC(C[CH]O)N(C)C + [H] | 389 |
| C-H | C[C](CCO)N(C)C + [H] | 388 |
| C-C | [CH2]C(C)N(C)C + [CH2]O | 375 |
| C-C | C[CH]N(C)C + [CH2]CO | 351 |
| C-C | [CH3] + CN(C)[CH]CCO | 343 |
| C-N | C[CH]CCO + C[N]C | 337 |
| C-N | C[N]C(C)CCO + [CH3] | 327 |

CC(CCO)[N+](=O)[O-]

| bond | radicals formed | bond dissociation enthalpy (kJ/mol) |
| --- | --- | --- |
| O-H | CC(CC[O])[N+](=O)[O-] + [H] | 443 |
| C-H | [CH2]C(CCO)[N+](=O)[O-] + [H] | 431 |
| C-H | CC([CH]CO)[N+](=O)[O-] + [H] | 421 |
| C-H | CC(C[CH]O)[N+](=O)[O-] + [H] | 398 |
| C-O | [CH2]CC(C)[N+](=O)[O-] + [OH] | 397 |
| C-H | C[C](CCO)[N+](=O)[O-] + [H] | 391 |
| C-C | [CH2]C(C)[N+](=O)[O-] + [CH2]O | 371 |
| C-C | [CH3] + O=[N+]([O-])[CH]CCO | 369 |
| C-C | C[CH][N+](=O)[O-] + [CH2]CO | 367 |
| C-N | C[CH]CCO + O=[N+][O-] | 265 |